## Isomers, calculated (isolated molecules, 298.15 K)

### C6H9NO3S (±0.9 kJ/mol)

| isomer | enthalpy above the lowest of these (kJ/mol) |
| --- | --- |
| COC(=O)/C=C/C=N\[S@](C)=O | 22.1 |
| COC(=O)/C=C\C=N/[S@](C)=O | 27.9 |
| COC(=O)/C=C\C=N\[S@](C)=O | 10.1 |
| COC(=O)/C=C/C=N/[S@](C)=O | 0.0 |

### C9H12O2 (±0.9 kJ/mol)

| isomer | enthalpy above the lowest of these (kJ/mol) |
| --- | --- |
| C=CC[C@H]1CC[C@@H](C=O)C1=O | 0.0 |
| C=CC[C@H]1CC[C@H](C=O)C1=O | 1.1 |

### C6H11NO3 (±1.9 kJ/mol)

| isomer | enthalpy above the lowest of these (kJ/mol) |
| --- | --- |
| C=CCOC(=O)NCOC | 119.7 |
| COCCOCOCC#N | 238.7 |
| C=CCNC(=O)OCCO | 86.5 |
| C=CCNC(=O)OCOC | 116.1 |
| CCOC(=O)NCC(C)=O | 0.0 |
| O=C(NCC1CC1)OCO | 84.7 |
| NCOC(=O)OCC1CC1 | 112.5 |
| O=C(NCO)OCC1CC1 | 93.6 |
| C=CCCOC(=O)OCN | 88.6 |
| C=CCOCOCC(N)=O | 145.9 |
| CCCOC(=O)NCC=O | 33.5 |
| CCNC(=O)OCC(C)=O | 9.9 |